Calculated bonds broken and formed (gas phase, 298.15 K, bond dissociation enthalpies in kJ/mol, from a machine-learned potential, ±2 kJ/mol)

NCc1cc(N)n[nH]1 + O (water) -> NCO + Nc1cc[nH]n1: ΔH 45 kJ/mol
  broken: C-C in NCc1cc(N)n[nH]1 434, O-H in O (water) 496
  formed: C-O in NCO 387, C-H in Nc1cc[nH]n1 498